Calculated positions (Å) and forces (eV/Å, ±0.009), distorted molecules. Atoms in the order of the SMILES, hydrogens last

# CO[C@H]1C(=O)N[C@H]1CN

Energy above the relaxed shape: 0.299 eV

19
positions, forces
C -0.837 0.046 -2.412 -1.662 -0.141 -0.440
O -0.048 0.039 -1.260 0.756 0.125 1.097
C -0.707 0.454 -0.081 -1.460 0.275 -1.816
C -1.742 -0.561 0.516 1.604 0.476 -0.423
O -2.689 -1.177 0.147 -1.192 -0.457 -0.445
N -1.031 -0.568 1.656 1.361 1.159 0.956
C 0.054 0.368 1.229 0.618 -2.341 -0.867
C 1.454 -0.288 1.120 -1.191 -0.544 -0.484
N 2.339 0.665 0.483 -0.195 0.221 0.630
H -0.206 -0.276 -3.243 -0.117 -0.057 0.210
H -1.226 1.061 -2.651 0.246 -0.425 0.240
H -1.734 -0.640 -2.302 1.042 0.671 -0.178
H -1.206 1.418 -0.235 0.205 0.105 -0.066
H -1.165 -1.000 2.534 -0.348 -0.496 0.791
H 0.181 1.296 1.714 -0.342 0.941 0.903
H 1.797 -0.512 2.131 0.115 -0.015 -0.070
H 1.333 -1.244 0.549 0.140 0.597 0.544
H 3.279 0.351 0.543 0.829 -0.193 0.249
H 2.144 0.695 -0.491 -0.409 0.097 -0.831

# O=C(O)C(=O)/C=C/[C@H](O)CCl

Energy above the relaxed shape: 8.244 eV

18
positions, forces
O 0.096 0.360 -3.584 1.961 -2.934 2.502
C 0.495 -0.758 -3.109 -3.238 3.330 -7.080
O 0.639 -1.760 -4.196 0.508 -1.757 8.516
C 0.227 -1.041 -1.689 0.503 -5.268 2.420
O 0.435 -2.395 -1.369 -1.235 7.020 -1.439
C -0.333 0.127 -0.766 4.546 -15.045 6.209
C -0.163 -0.389 0.660 -4.709 20.493 -11.190
C -0.674 0.729 1.477 4.428 -1.572 3.295
O -0.847 1.939 0.874 -1.099 1.242 0.790
C 0.625 0.932 2.521 -9.300 -4.398 3.294
Cl 0.102 1.952 3.770 -0.128 2.105 1.297
H 0.673 -2.596 -3.289 0.061 2.320 -3.815
H -0.420 0.935 -1.204 -1.170 8.052 -3.366
H -0.060 -1.206 0.887 2.224 -15.352 4.182
H -1.427 0.250 2.064 -1.319 0.662 0.668
H -0.942 2.584 1.638 0.077 -0.947 -1.440
H 1.329 1.178 1.973 6.979 2.701 -4.530
H 0.671 -0.005 3.043 0.909 -0.652 -0.312